**Conformers (calculated, isolated molecules, atoms numbered as in the SMILES, hydrogens last, machine-learned potential, ±0.1 kcal/mol)**

C[C@H](CNC(=O)N[C@H]1COCSC[C@H]2COCC[C@@H]21)c1ncsn1:

| conformer | shape | energy above the lowest (kcal/mol) |
| --- | --- | --- |
| 1 | C1-C2-C3-N4 -58°; C2-C3-N4-C5 95°; C3-N4-C5-O6 10°; N4-C5-N7-C8 -164°; C5-N7-C8-C9 86°; hydrogen bond N4-H···N24 2.30 Å | 0.00 |
| 2 | C1-C2-C3-N4 -180°; C2-C3-N4-C5 -67°; C3-N4-C5-O6 -17°; N4-C5-N7-C8 -165°; C5-N7-C8-C9 -68° | 2.78 |
| 3 | C1-C2-C3-N4 61°; C2-C3-N4-C5 81°; C3-N4-C5-O6 -7°; N4-C5-N7-C8 167°; C5-N7-C8-C9 136° | 2.84 |
| 4 | C1-C2-C3-N4 62°; C2-C3-N4-C5 -95°; C3-N4-C5-O6 -9°; N4-C5-N7-C8 172°; C5-N7-C8-C9 -57°; C13 on C14 equatorial; C8 on C19 equatorial | 3.46 |
| 5 | C1-C2-C3-N4 178°; C2-C3-N4-C5 -156°; C3-N4-C5-O6 -7°; N4-C5-N7-C8 166°; C5-N7-C8-C9 159° | 3.55 |

C[C@H](CNC(=O)N[C@H]1COCSC[C@@H]2COCC[C@H]21)c1ncsn1:

| conformer | shape | energy above the lowest (kcal/mol) |
| --- | --- | --- |
| 1 | C1-C2-C3-N4 174°; C2-C3-N4-C5 175°; C3-N4-C5-O6 11°; N4-C5-N7-C8 -167°; C5-N7-C8-C9 106°; C13 on C14 equatorial; C8 on C19 equatorial | 0.00 |
| 2 | C1-C2-C3-N4 63°; C2-C3-N4-C5 -107°; C3-N4-C5-O6 8°; N4-C5-N7-C8 -168°; C5-N7-C8-C9 97°; C13 on C14 equatorial; C8 on C19 equatorial | 0.29 |
| 3 | C1-C2-C3-N4 63°; C2-C3-N4-C5 -90°; C3-N4-C5-O6 161°; N4-C5-N7-C8 -168°; C5-N7-C8-C9 118°; C13 on C14 equatorial; C8 on C19 equatorial | 0.47 |
| 4 | C1-C2-C3-N4 176°; C2-C3-N4-C5 -159°; C3-N4-C5-O6 -167°; N4-C5-N7-C8 -177°; C5-N7-C8-C9 125°; C13 on C14 equatorial; C8 on C19 equatorial | 0.73 |
| 5 | C1-C2-C3-N4 176°; C2-C3-N4-C5 -72°; C3-N4-C5-O6 -11°; N4-C5-N7-C8 -167°; C5-N7-C8-C9 119° | 1.80 |

C=C[C@H]1[C@H](F)C[C@H](NOCC)CN[C@@]1(CN)N(C)C:

| conformer | shape | energy above the lowest (kcal/mol) |
| --- | --- | --- |
| 1 | C1-C2-C3-C4 121°; C6-C7-N8-O9 166°; C7-N8-O9-C10 162°; N8-O9-C10-C11 -69°; N13-C14-C15-N16 164° | 0.00 |
| 2 | C1-C2-C3-C4 3°; C6-C7-N8-O9 60°; C7-N8-O9-C10 123°; N8-O9-C10-C11 72°; N13-C14-C15-N16 173° | 0.83 |
| 3 | C1-C2-C3-C4 82°; C6-C7-N8-O9 167°; C7-N8-O9-C10 132°; N8-O9-C10-C11 -178°; N13-C14-C15-N16 173° | 0.85 |
| 4 | C1-C2-C3-C4 122°; C6-C7-N8-O9 -73°; C7-N8-O9-C10 137°; N8-O9-C10-C11 -178°; N13-C14-C15-N16 165°; hydrogen bond N13-H···O9 2.21 Å | 1.43 |
| 5 | C1-C2-C3-C4 4°; C6-C7-N8-O9 59°; C7-N8-O9-C10 125°; N8-O9-C10-C11 72°; N13-C14-C15-N16 172° | 1.87 |

C=C[C@H]1[C@H](F)C[C@@H](NOCC)CN[C@]1(CN)N(C)C:

| conformer | shape | energy above the lowest (kcal/mol) |
| --- | --- | --- |
| 1 | C1-C2-C3-C4 -23°; C6-C7-N8-O9 -175°; C7-N8-O9-C10 122°; N8-O9-C10-C11 -178°; N13-C14-C15-N16 -45°; hydrogen bond N13-H···N16 2.10 Å | 0.00 |
| 2 | C1-C2-C3-C4 -15°; C6-C7-N8-O9 -177°; C7-N8-O9-C10 121°; N8-O9-C10-C11 71°; N13-C14-C15-N16 58° | 0.62 |
| 3 | C1-C2-C3-C4 -17°; C6-C7-N8-O9 57°; C7-N8-O9-C10 134°; N8-O9-C10-C11 179°; N13-C14-C15-N16 60°; hydrogen bond N13-H···O9 2.23 Å | 0.87 |
| 4 | C1-C2-C3-C4 116°; C6-C7-N8-O9 59°; C7-N8-O9-C10 130°; N8-O9-C10-C11 -177°; N13-C14-C15-N16 -57°; hydrogen bond N13-H···O9 2.08 Å | 2.14 |
| 5 | C1-C2-C3-C4 128°; C6-C7-N8-O9 -76°; C7-N8-O9-C10 133°; N8-O9-C10-C11 -177°; N13-C14-C15-N16 -162°; hydrogen bond N16-H···N17 2.25 Å | 2.19 |

c1ccc(NCc2cc3cccnc3nn2)cc1:

| conformer | shape | energy above the lowest (kcal/mol) |
| --- | --- | --- |
| 1 | C3-C4-N5-C6 -164°; C4-N5-C6-C7 -85°; N5-C6-C7-C8 0° | 0.00 |
| 2 | C3-C4-N5-C6 164°; C4-N5-C6-C7 -64°; N5-C6-C7-C8 -7° | 0.52 |
| 3 | C3-C4-N5-C6 144°; C4-N5-C6-C7 -63°; N5-C6-C7-C8 109° | 0.82 |
| 4 | C3-C4-N5-C6 -44°; C4-N5-C6-C7 -62°; N5-C6-C7-C8 110° | 0.87 |
| 5 | C3-C4-N5-C6 -163°; C4-N5-C6-C7 171°; N5-C6-C7-C8 144° | 0.98 |

C/N=C(\CC(=O)OC)C1CC1:

| conformer | shape | energy above the lowest (kcal/mol) |
| --- | --- | --- |
| 1 | N2-C3-C4-C5 -107°; C3-C4-C5-O6 -96°; C4-C5-O7-C8 -177°; N2-C3-C9-C10 -42° | 0.00 |
| 2 | N2-C3-C4-C5 -108°; C3-C4-C5-O6 -97°; C4-C5-O7-C8 -176°; N2-C3-C9-C10 -29° | 0.03 |
| 3 | N2-C3-C4-C5 76°; C3-C4-C5-O6 -1°; C4-C5-O7-C8 -180°; N2-C3-C9-C10 -62° | 0.70 |
| 4 | N2-C3-C4-C5 -67°; C3-C4-C5-O6 -19°; C4-C5-O7-C8 178°; N2-C3-C9-C10 -6° | 0.71 |
| 5 | N2-C3-C4-C5 67°; C3-C4-C5-O6 -135°; C4-C5-O7-C8 179°; N2-C3-C9-C10 -43° | 0.84 |